**Conformers (computed, gas phase, atoms numbered as in the SMILES, hydrogens last, ±0.1 kcal/mol)**

C/N=C(\CCF)OC

| conformer | shape | relative energy (kcal/mol) |
| --- | --- | --- |
| 1 | N2-C3-C4-C5 -104°; C3-C4-C5-F6 65°; N2-C3-O7-C8 2° | 0.00 |
| 2 | N2-C3-C4-C5 -97°; C3-C4-C5-F6 -180°; N2-C3-O7-C8 1° | 0.41 |

C/N=C(/CCF)c1ccc(Cl)cc1

| conformer | shape | relative energy (kcal/mol) |
| --- | --- | --- |
| 1 | N2-C3-C4-C5 3°; C3-C4-C5-F6 178°; N2-C3-C7-C8 59° | 0.00 |
| 2 | N2-C3-C4-C5 -64°; C3-C4-C5-F6 -66°; N2-C3-C7-C8 -57° | 0.18 |
| 3 | N2-C3-C4-C5 -125°; C3-C4-C5-F6 58°; N2-C3-C7-C8 -112° | 0.42 |
| 4 | N2-C3-C4-C5 75°; C3-C4-C5-F6 61°; N2-C3-C7-C8 117° | 1.08 |

C/N=C(\CCF)c1ccccc1

| conformer | shape | relative energy (kcal/mol) |
| --- | --- | --- |
| 1 | N2-C3-C4-C5 -94°; C3-C4-C5-F6 -179°; N2-C3-C7-C8 176° | 0.00 |
| 2 | N2-C3-C4-C5 -105°; C3-C4-C5-F6 63°; N2-C3-C7-C8 -166° | 0.22 |
| 3 | N2-C3-C4-C5 -84°; C3-C4-C5-F6 -70°; N2-C3-C7-C8 -16° | 1.11 |

C/N=C(/CCN)C(=O)OC

| conformer | shape | relative energy (kcal/mol) |
| --- | --- | --- |
| 1 | N2-C3-C4-C5 4°; C3-C4-C5-N6 67°; C4-C5-N6-H18 -74°; N2-C3-C7-O8 -50°; C3-C7-O9-C10 179° | 0.00 |
| 2 | N2-C3-C4-C5 -112°; C3-C4-C5-N6 -61°; C4-C5-N6-H18 -64°; N2-C3-C7-O8 -124°; C3-C7-O9-C10 175° | 0.38 |
| 3 | N2-C3-C4-C5 125°; C3-C4-C5-N6 -57°; C4-C5-N6-H18 66°; N2-C3-C7-O8 -67°; C3-C7-O9-C10 178° | 0.57 |
| 4 | N2-C3-C4-C5 123°; C3-C4-C5-N6 -58°; C4-C5-N6-H18 63°; N2-C3-C7-O8 107°; C3-C7-O9-C10 -178° | 0.57 |
| 5 | N2-C3-C4-C5 -101°; C3-C4-C5-N6 -63°; C4-C5-N6-H18 -164°; N2-C3-C7-O8 62°; C3-C7-O9-C10 -177° | 0.79 |

C/N=C(\CCN)C(=O)OC

| conformer | shape | relative energy (kcal/mol) |
| --- | --- | --- |
| 1 | N2-C3-C4-C5 -104°; C3-C4-C5-N6 61°; C4-C5-N6-H18 174°; N2-C3-C7-O8 -171°; C3-C7-O9-C10 -179° | 0.00 |
| 2 | N2-C3-C4-C5 -87°; C3-C4-C5-N6 -54°; C4-C5-N6-H18 -59°; N2-C3-C7-O8 -167°; C3-C7-O9-C10 180° | 0.05 |
| 3 | N2-C3-C4-C5 84°; C3-C4-C5-N6 177°; C4-C5-N6-H18 56°; N2-C3-C7-O8 -168°; C3-C7-O9-C10 -179° | 0.62 |
| 4 | N2-C3-C4-C5 93°; C3-C4-C5-N6 -177°; C4-C5-N6-H18 70°; N2-C3-C7-O8 -168°; C3-C7-O9-C10 -179° | 1.26 |
| 5 | N2-C3-C4-C5 -79°; C3-C4-C5-N6 -85°; C4-C5-N6-H18 166°; N2-C3-C7-O8 142°; C3-C7-O9-C10 178°; hydrogen bond N6-H···O8 2.18 Å | 1.78 |

C/N=C(/CCN)C(N)=O

| conformer | shape | relative energy (kcal/mol) |
| --- | --- | --- |
| 1 | N2-C3-C4-C5 123°; C3-C4-C5-N6 -47°; C4-C5-N6-H17 -49°; N2-C3-C7-N8 -96°; C3-C7-N8-H19 -13°; hydrogen bond N8-H···N6 2.15 Å | 0.00 |
| 2 | N2-C3-C4-C5 -69°; C3-C4-C5-N6 -54°; C4-C5-N6-H17 89°; N2-C3-C7-N8 127°; C3-C7-N8-H19 179°; hydrogen bond N8-H···N6 2.09 Å | 0.86 |
| 3 | N2-C3-C4-C5 -125°; C3-C4-C5-N6 54°; C4-C5-N6-H17 50°; N2-C3-C7-N8 -96°; C3-C7-N8-H19 179° | 3.15 |
| 4 | N2-C3-C4-C5 -131°; C3-C4-C5-N6 58°; C4-C5-N6-H17 -75°; N2-C3-C7-N8 -91°; C3-C7-N8-H19 178° | 3.52 |
| 5 | N2-C3-C4-C5 -108°; C3-C4-C5-N6 -71°; C4-C5-N6-H17 -165°; N2-C3-C7-N8 -97°; C3-C7-N8-H19 -173°; hydrogen bond N6-H···O9 2.22 Å | 3.64 |